Reaction energies, calculated (gas phase, 298.15 K, from a machine-learned potential, ±0.7 kcal/mol)

reaction	ΔH (kcal/mol)	Gibbs energy of reaction (kcal/mol)
CC(=O)Nc1nc(C#N)co1 + methane (C) -> hydrogen cyanide (C#N) + CC(=O)Nc1nc(C)co1	3.4	2.8
CC(=O)Nc1nc(C#N)co1 + water (O) -> acetic acid (CC(=O)O) + N#Cc1coc(N)n1	-2.5	-4.2
FC(F)(F)N1CCN(Br)CC1 + chlorine (ClCl) -> FC(F)(F)N1CCN(Br)CC1Cl + hydrogen chloride (Cl)	-30.3	-29.8
FC(F)(F)N1CCN(Br)CC1 + chlorine (ClCl) -> FC(F)(F)N1CCN(Br)C(Cl)C1 + hydrogen chloride (Cl)	-31.6	-31.1